## Bond dissociation enthalpies, computed (isolated molecules, 298.15 K, ±0.5 kcal/mol)

### CC(=O)C1CCCC1C(N)=O

bond	radicals formed	bond dissociation enthalpy (kcal/mol)
N-H	CC(=O)C1CCCC1C([NH])=O + hydrogen atom, [H]	114.4
C-N	CC(=O)C1CCCC1[C]=O + amino radical, [NH2]	101.3
C-H	CC(=O)C1CC[CH]C1C(N)=O + hydrogen atom, [H]	99.9
C-H	CC(=O)C1[CH]CCC1C(N)=O + hydrogen atom, [H]	97.2
C-H	CC(=O)C1C[CH]CC1C(N)=O + hydrogen atom, [H]	97.2
C-H	[CH2]C(=O)C1CCCC1C(N)=O + hydrogen atom, [H]	96.5
C-H	CC(=O)C1CCC[C]1C(N)=O + hydrogen atom, [H]	91.6
C-C	CC(=O)C1[CH]CCC1 + N[C]=O	87.7
C-C	methyl radical, [CH3] + NC(=O)C1CCCC1[C]=O	85.9
C-H	CC(=O)[C]1CCCC1C(N)=O + hydrogen atom, [H]	85.6
C-C	acetyl radical, C[C]=O + NC(=O)C1[CH]CCC1	83.8

### CC(=O)C1CCCC1CN

bond	radicals formed	bond dissociation enthalpy (kcal/mol)
N-H	CC(=O)C1CCCC1C[NH] + hydrogen atom, [H]	100.5
C-H	[CH2]C(=O)C1CCCC1CN + hydrogen atom, [H]	96.9
C-H	CC(=O)C1[CH]CCC1CN + hydrogen atom, [H]	96.7
C-H	CC(=O)C1CC[CH]C1CN + hydrogen atom, [H]	96.6
C-H	CC(=O)C1C[CH]CC1CN + hydrogen atom, [H]	96.5
C-H	CC(=O)C1CCC[C]1CN + hydrogen atom, [H]	96.0
C-H	CC(=O)C1CCCC1[CH]N + hydrogen atom, [H]	93.3
C-H	CC(=O)[C]1CCCC1CN + hydrogen atom, [H]	89.0
C-N	[CH2]C1CCCC1C(C)=O + amino radical, [NH2]	86.9
C-C	methyl radical, [CH3] + NCC1CCCC1[C]=O	85.1
C-C	acetyl radical, C[C]=O + NCC1[CH]CCC1	82.4
C-C	CC(=O)C1[CH]CCC1 + [CH2]N	81.2

### CC(=O)C1CCCC1N

bond	radicals formed	bond dissociation enthalpy (kcal/mol)
N-H	CC(=O)C1CCCC1[NH] + hydrogen atom, [H]	100.1
C-H	CC(=O)C1CC[CH]C1N + hydrogen atom, [H]	97.7
C-H	CC(=O)C1[CH]CCC1N + hydrogen atom, [H]	97.2
C-H	CC(=O)C1C[CH]CC1N + hydrogen atom, [H]	96.9
C-H	[CH2]C(=O)C1CCCC1N + hydrogen atom, [H]	96.8
C-H	CC(=O)C1CCC[C]1N + hydrogen atom, [H]	90.6
C-H	CC(=O)[C]1CCCC1N + hydrogen atom, [H]	87.6
C-C	methyl radical, [CH3] + NC1CCCC1[C]=O	84.8
C-N	CC(=O)C1[CH]CCC1 + amino radical, [NH2]	84.8
C-C	acetyl radical, C[C]=O + NC1[CH]CCC1	81.7

### CC(=O)C1CCCC1N(C)C

bond	radicals formed	bond dissociation enthalpy (kcal/mol)
C-H	CC(=O)C1CC[CH]C1N(C)C + hydrogen atom, [H]	97.9
C-H	CC(=O)C1C[CH]CC1N(C)C + hydrogen atom, [H]	97.3
C-H	CC(=O)C1[CH]CCC1N(C)C + hydrogen atom, [H]	97.1
C-H	[CH2]C(=O)C1CCCC1N(C)C + hydrogen atom, [H]	96.3
C-H	[CH2]N(C)C1CCCC1C(C)=O + hydrogen atom, [H]	92.1
C-H	CC(=O)C1CCC[C]1N(C)C + hydrogen atom, [H]	89.9
C-H	CC(=O)[C]1CCCC1N(C)C + hydrogen atom, [H]	88.7
C-C	methyl radical, [CH3] + CN(C)C1CCCC1[C]=O	84.4
C-C	acetyl radical, C[C]=O + CN(C)C1[CH]CCC1	81.7
C-N	C[N]C1CCCC1C(C)=O + methyl radical, [CH3]	77.9
C-N	CC(=O)C1[CH]CCC1 + C[N]C	77.3

### CC(=O)C1CCCC1O

bond	radicals formed	bond dissociation enthalpy (kcal/mol)
O-H	CC(=O)C1CCCC1[O] + hydrogen atom, [H]	106.2
C-H	CC(=O)C1CC[CH]C1O + hydrogen atom, [H]	98.6
C-H	CC(=O)C1[CH]CCC1O + hydrogen atom, [H]	97.4
C-H	CC(=O)C1C[CH]CC1O + hydrogen atom, [H]	97.2
C-H	[CH2]C(=O)C1CCCC1O + hydrogen atom, [H]	96.3
C-O	CC(=O)C1[CH]CCC1 + hydroxyl radical, [OH]	95.3
C-H	CC(=O)C1CCC[C]1O + hydrogen atom, [H]	93.1
C-H	CC(=O)[C]1CCCC1O + hydrogen atom, [H]	87.7
C-C	methyl radical, [CH3] + O=[C]C1CCCC1O	85.6
C-C	acetyl radical, C[C]=O + OC1[CH]CCC1	82.7

### CC(=O)C1CCCC1OP(=O)(O)O

bond	radicals formed	bond dissociation enthalpy (kcal/mol)
O-P	CC(=O)C1CCCC1O[P](=O)O + hydroxyl radical, [OH]	125.1
O-P	CC(=O)C1CCCC1[O] + O=[P](O)O	116.2
O-H	CC(=O)C1CCCC1OP([O])(=O)O + hydrogen atom, [H]	115.7
C-H	CC(=O)C1C[CH]CC1OP(=O)(O)O + hydrogen atom, [H]	97.6
C-H	CC(=O)C1[CH]CCC1OP(=O)(O)O + hydrogen atom, [H]	97.6
C-H	CC(=O)C1CC[CH]C1OP(=O)(O)O + hydrogen atom, [H]	97.0
C-H	[CH2]C(=O)C1CCCC1OP(=O)(O)O + hydrogen atom, [H]	96.7
C-O	CC(=O)C1[CH]CCC1 + [O]P(=O)(O)O	96.7
C-H	CC(=O)C1CCC[C]1OP(=O)(O)O + hydrogen atom, [H]	95.1
C-C	methyl radical, [CH3] + O=[C]C1CCCC1OP(=O)(O)O	87.8
C-H	CC(=O)[C]1CCCC1OP(=O)(O)O + hydrogen atom, [H]	87.5
C-C	acetyl radical, C[C]=O + O=P(O)(O)OC1[CH]CCC1	85.1